Calculated forces (hartree/bohr, ±0.00018) and positions (bohr), distorted molecules. Atoms in the order of the SMILES, hydrogens last

# [C-]#[N+]Cc1cccs1

Energy above the relaxed shape: 0.2147 hartree

Forces:
C1 -0.3601 0.4731 0.1330
N2 0.3190 -0.4530 -0.1371
C3 -0.0657 -0.0103 0.2326
C4 -0.1192 -0.0460 -0.2646
C5 0.0275 0.0137 -0.0229
C6 -0.0206 0.0108 0.0865
C7 0.0940 0.0172 0.0519
S8 0.0138 0.0115 0.0013
H9 0.1367 -0.0097 0.0314
H10 0.0244 0.0146 -0.0388
H11 -0.0224 -0.0102 -0.0237
H12 0.0083 -0.0017 -0.0216
H13 -0.0356 -0.0101 -0.0281

Positions:
C1 -1.505 3.470 4.853
N2 -0.352 2.010 4.479
C3 0.551 -0.226 3.151
C4 0.382 -0.094 0.766
C5 1.777 -0.050 -1.357
C6 0.548 -0.540 -3.967
C7 -2.060 -1.084 -3.736
S8 -2.918 -1.186 -0.564
H9 2.271 0.257 3.470
H10 -0.297 -1.771 4.483
H11 3.810 0.507 -0.908
H12 1.616 -0.214 -5.603
H13 -3.036 -1.682 -5.297

Bond to hydrogen, length, relaxed length, force on H away from its neighbour:
C3–H9 1.815 2.057 0.1325
C3–H10 2.209 2.058 -0.0430
C5–H11 2.155 2.040 -0.0287
C6–H12 1.981 2.037 0.0220
C7–H13 1.936 2.035 0.0437

# FCc1cc(F)n[nH]1

Energy above the relaxed shape: 0.0401 hartree

Forces:
F1 0.0000 -0.0001 0.0001
C2 -0.0003 0.0008 -0.0001
C3 0.0008 0.0043 -0.0010
C4 -0.0235 0.0646 -0.0557
C5 -0.0038 0.0002 -0.0053
F6 0.0004 0.0000 0.0006
N7 0.0000 0.0014 -0.0006
N8 -0.0007 0.0007 -0.0009
H9 0.0003 -0.0003 -0.0001
H10 -0.0003 -0.0002 0.0001
H11 0.0266 -0.0713 0.0624
H12 0.0004 0.0000 0.0005

Positions:
F1 2.896 1.677 3.450
C2 1.642 2.532 1.317
C3 0.227 0.381 0.173
C4 -1.336 0.232 -1.909
C5 -2.031 -2.327 -1.935
F6 -3.539 -3.414 -3.602
N7 -1.044 -3.674 -0.100
N8 0.347 -1.955 1.173
H9 0.366 4.042 1.892
H10 3.048 3.283 0.017
H11 -2.049 2.143 -3.579
H12 1.315 -2.477 2.715

Bond to hydrogen, length, relaxed length, force on H away from its neighbour:
C2–H9 2.059 2.059 -0.0004
C2–H10 2.057 2.057 -0.0003
C4–H11 2.636 2.028 -0.0984
N8–H12 1.894 1.894 0.0006

# CO/C(CC(F)F)=N/COc1ccccc1

Energy above the relaxed shape: 0.0406 hartree

Forces:
C1 -0.0005 0.0002 0.0006
O2 0.0008 0.0022 0.0009
C3 0.0098 -0.0079 -0.0255
C4 0.0013 -0.0002 -0.0007
C5 -0.0005 0.0010 -0.0015
F6 0.0000 0.0000 0.0009
F7 0.0000 -0.0006 0.0001
N8 0.0243 0.0106 -0.0269
C9 -0.1388 -0.0742 0.0673
O10 0.0147 0.0437 -0.0091
C11 0.0003 -0.0063 -0.0032
C12 0.0004 -0.0006 0.0008
C13 -0.0002 -0.0013 0.0002
C14 0.0006 -0.0001 0.0005
C15 0.0002 0.0012 0.0004
C16 0.0015 -0.0007 0.0005
H17 -0.0001 -0.0001 0.0000
H18 0.0002 0.0000 -0.0001
H19 0.0001 0.0000 -0.0001
H20 0.0009 0.0005 -0.0004
H21 -0.0001 -0.0002 0.0001
H22 -0.0001 0.0001 0.0000
H23 0.0476 0.0260 -0.0189
H24 0.0364 0.0070 0.0138
H25 0.0005 0.0004 0.0001
H26 0.0000 0.0004 0.0001
H27 0.0001 0.0001 -0.0001
H28 -0.0003 -0.0005 -0.0001
H29 0.0008 -0.0004 0.0005

Positions:
C1 2.359 -5.352 -3.634
O2 3.818 -3.193 -2.929
C3 3.223 -2.135 -0.710
C4 4.832 0.159 -0.234
C5 3.786 2.512 -1.475
F6 3.908 2.303 -4.028
F7 5.258 4.511 -0.812
N8 1.501 -3.078 0.674
C9 1.280 -1.700 2.903
O10 0.338 0.697 2.947
C11 -1.998 1.302 2.014
C12 -2.661 3.846 2.190
C13 -4.984 4.651 1.283
C14 -6.661 2.933 0.200
C15 -5.977 0.407 0.026
C16 -3.643 -0.432 0.914
H17 3.097 -5.933 -5.453
H18 0.370 -4.850 -3.775
H19 2.571 -6.847 -2.240
H20 4.965 0.534 1.781
H21 6.711 -0.163 -1.005
H22 1.846 2.942 -0.956
H23 -0.578 -2.932 3.965
H24 2.615 -1.981 4.321
H25 -1.347 5.148 3.052
H26 -5.489 6.623 1.428
H27 -8.471 3.561 -0.502
H28 -7.253 -0.938 -0.828
H29 -3.107 -2.387 0.702

Bond to hydrogen, length, relaxed length, force on H away from its neighbour:
C1–H17 2.047 2.047 0.0000
C1–H18 2.056 2.056 -0.0002
C1–H19 2.055 2.055 -0.0001
C4–H20 2.054 2.054 -0.0002
C4–H21 2.056 2.056 -0.0001
C5–H22 2.054 2.054 0.0001
C9–H23 2.469 2.057 -0.0569
C9–H24 1.968 2.061 0.0336
C12–H25 2.041 2.041 0.0006
C13–H26 2.041 2.041 0.0004
C14–H27 2.040 2.040 0.0000
C15–H28 2.041 2.041 0.0006
C16–H29 2.038 2.038 0.0005

# O=C1NC[C@@H]1S

Energy above the relaxed shape: 0.0415 hartree

Forces:
O1 0.0182 0.0164 -0.0086
C2 -0.0837 -0.0957 0.0198
N3 0.0498 0.0792 -0.0546
C4 -0.0700 -0.0215 0.1068
C5 0.0244 0.0570 0.0145
S6 0.0146 -0.0085 -0.0189
H7 -0.0074 -0.0062 -0.0067
H8 0.0609 -0.0314 -0.0628
H9 0.0037 0.0157 0.0020
H10 -0.0121 -0.0016 -0.0035
H11 0.0015 -0.0035 0.0119

Positions:
O1 0.872 -0.354 4.132
C2 1.028 0.029 1.883
N3 2.020 1.508 0.267
C4 0.802 0.813 -2.170
C5 -0.578 -1.466 -0.391
S6 -3.941 -0.793 0.069
H7 3.192 2.987 0.699
H8 1.897 -0.039 -3.399
H9 -0.688 1.950 -2.953
H10 0.173 -3.350 -0.728
H11 -4.048 -1.583 2.426

Bond to hydrogen, length, relaxed length, force on H away from its neighbour:
N3–H7 1.936 1.903 -0.0107
C4–H8 1.853 2.054 0.0921
C4–H9 2.031 2.057 0.0053
C5–H10 2.056 2.052 -0.0024
S6–H11 2.488 2.530 0.0123

# C=C(C)[C@@H](N)CCC(=O)O

Energy above the relaxed shape: 0.1201 hartree

Forces:
C1 0.0297 -0.0333 0.0257
C2 -0.0015 0.0203 -0.0688
C3 0.0999 0.0527 0.0255
C4 -0.0531 -0.0526 0.0057
N5 -0.1939 0.0162 -0.0175
C6 0.1146 -0.0654 -0.0161
C7 -0.1274 0.1010 0.0388
C8 0.1258 0.0396 -0.0085
O9 -0.0622 -0.0373 -0.0261
O10 -0.0113 0.0039 0.0284
H11 -0.0100 0.0072 -0.0059
H12 -0.0133 0.0172 -0.0007
H13 -0.0141 -0.0145 -0.0076
H14 -0.0253 -0.0133 -0.0096
H15 -0.0652 -0.0207 0.0225
H16 0.0101 0.0204 0.0043
H17 0.1608 0.0326 0.0001
H18 0.0370 -0.0374 0.0254
H19 -0.0295 0.0095 0.0326
H20 -0.0262 0.0221 -0.0341
H21 0.0575 -0.0350 0.0255
H22 0.0354 -0.0162 -0.0250
H23 -0.0380 -0.0170 -0.0145

Positions:
C1 3.721 -1.132 1.379
C2 1.922 0.546 1.849
C3 1.011 1.328 4.317
C4 0.681 1.894 -0.427
N5 1.778 1.107 -2.897
C6 -2.533 1.156 -0.417
C7 -2.688 -1.976 -0.521
C8 -3.337 -3.062 -2.997
O9 -5.045 -4.328 -3.451
O10 -1.291 -2.586 -4.736
H11 4.709 -2.028 2.994
H12 4.449 -1.993 -0.361
H13 2.521 0.941 5.747
H14 1.181 3.427 4.554
H15 -0.590 0.431 4.780
H16 0.572 3.885 -0.186
H17 3.412 1.431 -2.707
H18 0.836 2.438 -4.188
H19 -2.942 2.048 1.268
H20 -3.128 1.975 -2.070
H21 -1.228 -2.544 0.542
H22 -4.520 -2.072 0.767
H23 0.198 -1.567 -3.894

Bond to hydrogen, length, relaxed length, force on H away from its neighbour:
C1–H11 2.095 2.043 -0.0123
C1–H12 2.073 2.042 -0.0112
C3–H13 2.115 2.055 -0.0125
C3–H14 2.119 2.061 -0.0163
C3–H15 1.893 2.062 0.0705
C4–H16 2.008 2.074 0.0202
N5–H17 1.677 1.913 0.1630
N5–H18 2.080 1.914 -0.0565
C6–H19 1.950 2.060 0.0387
C6–H20 1.938 2.063 0.0465
C7–H21 1.893 2.066 0.0692
C7–H22 2.242 2.053 -0.0426
O10–H23 1.991 1.862 -0.0432

# CC(C)[C@@H]1C(=O)NC(=O)[C@H]1CC(=O)O

Energy above the relaxed shape: 0.1651 hartree

Forces:
C1 0.0002 0.0000 -0.0005
C2 -0.0032 0.0011 0.0002
C3 0.0008 -0.0002 0.0002
C4 -0.0260 0.0026 0.0280
C5 -0.0644 0.0112 -0.0042
O6 0.0037 -0.0001 0.0029
N7 -0.1504 0.0262 -0.0561
C8 0.3990 -0.0506 -0.1146
O9 -0.1239 0.0137 0.0572
C10 -0.0495 -0.0014 0.0976
C11 0.0053 0.0026 -0.0053
C12 0.0009 0.0003 -0.0021
O13 -0.0025 -0.0002 0.0011
O14 -0.0004 -0.0014 0.0003
H15 0.0000 0.0000 0.0001
H16 0.0001 0.0003 0.0002
H17 0.0002 0.0002 -0.0005
H18 -0.0009 -0.0003 0.0004
H19 0.0003 0.0003 -0.0003
H20 -0.0003 -0.0003 -0.0003
H21 -0.0002 0.0000 0.0000
H22 -0.0008 0.0002 -0.0005
H23 0.0153 -0.0029 0.0020
H24 -0.0001 0.0000 -0.0021
H25 -0.0010 -0.0003 -0.0021
H26 -0.0024 -0.0014 -0.0009
H27 0.0002 0.0002 -0.0004

Positions:
C1 -2.264 -1.385 3.882
C2 -2.987 -1.338 1.096
C3 -3.072 -4.002 0.004
C4 -1.224 0.424 -0.383
C5 -2.013 0.601 -3.141
O6 -4.098 1.032 -3.950
N7 0.098 0.145 -4.615
C8 1.665 -0.149 -2.994
O9 4.377 -0.463 -4.139
C10 1.577 -0.330 -0.474
C11 3.395 1.229 1.113
C12 3.451 3.961 0.338
O13 2.303 4.857 -1.410
O14 4.970 5.332 1.842
H15 -0.390 -2.208 4.148
H16 -2.255 0.510 4.689
H17 -3.596 -2.530 4.957
H18 -4.872 -0.522 0.912
H19 -4.438 -5.143 1.039
H20 -3.636 -3.992 -1.976
H21 -1.247 -4.952 0.155
H22 -1.419 2.333 0.377
H23 0.080 0.305 -6.513
H24 1.799 -2.303 0.084
H25 5.311 0.498 0.911
H26 2.919 1.125 3.115
H27 4.935 7.039 1.200

Bond to hydrogen, length, relaxed length, force on H away from its neighbour:
C1–H15 2.064 2.064 0.0000
C1–H16 2.060 2.060 0.0004
C1–H17 2.059 2.059 -0.0005
C2–H18 2.062 2.062 0.0007
C3–H19 2.059 2.059 -0.0005
C3–H20 2.059 2.059 0.0004
C3–H21 2.063 2.063 -0.0002
C4–H22 2.064 2.064 0.0001
N7–H23 1.905 1.905 -0.0024
C10–H24 2.062 2.062 -0.0006
C11–H25 2.061 2.061 -0.0006
C11–H26 2.060 2.060 -0.0002
O14–H27 1.824 1.824 0.0003